# Bond strengths, calculated (isolated molecules, 298.15 K, ±0.6 kcal/mol)

## C=CCNC(=O)OCOC(C)=O

bond: radicals formed; bond dissociation enthalpy (kcal/mol)
- C-H: C=C[CH]NC(=O)OCOC(C)=O + [H]; 79.5
- C-N: [CH2]C=C + CC(=O)OCOC([NH])=O; 82.7
- C-O: [CH2]OC(=O)NCC=C + CC([O])=O; 90.2
- C-O: C=CCNC([O])=O + [CH2]OC(C)=O; 90.7
- C-C: [CH]=C + [CH2]NC(=O)OCOC(C)=O; 94.2
- C-C: C=CCNC(=O)OCO[C]=O + [CH3]; 95.0
- C-O: C=CCNC(=O)OC[O] + C[C]=O; 96.4
- C-O: C=CCN[C]=O + CC(=O)OC[O]; 96.5
- C-H: [CH2]C(=O)OCOC(=O)NCC=C + [H]; 98.4
- C-H: C=CCNC(=O)O[CH]OC(C)=O + [H]; 101.2
- C-N: C=CC[NH] + CC(=O)OCO[C]=O; 103.0
- N-H: C=CC[N]C(=O)OCOC(C)=O + [H]; 109.0
- C-H: C=[C]CNC(=O)OCOC(C)=O + [H]; 109.6
- C-H: [CH]=CCNC(=O)OCOC(C)=O + [H]; 111.1

## CC(=O)Oc1ccc2c(Cl)c[nH]c2c1

- C-O: C[C]=O + [O]c1ccc2c(Cl)c[nH]c2c1; 72.2
- N-H: CC(=O)Oc1ccc2c(c1)[N]C=C2Cl + [H]; 88.5
- C-C: [CH3] + O=[C]Oc1ccc2c(Cl)c[nH]c2c1; 93.6
- C-H: [CH2]C(=O)Oc1ccc2c(Cl)c[nH]c2c1 + [H]; 98.4
- C-O: CC([O])=O + Clc1c[nH]c2c[c]ccc12; 100.0
- C-Cl: CC(=O)Oc1ccc2[c]c[nH]c2c1 + [Cl]; 102.0
- C-H: CC(=O)Oc1[c]c2[nH]cc(Cl)c2cc1 + [H]; 113.9
- C-H: CC(=O)Oc1c[c]c2c(Cl)c[nH]c2c1 + [H]; 114.5
- C-H: CC(=O)Oc1[c]cc2c(Cl)c[nH]c2c1 + [H]; 115.2
- C-H: CC(=O)Oc1ccc2c(Cl)[c][nH]c2c1 + [H]; 120.9

## C=CC(OC)OC=CSC

- C-O: C=C[CH]OC + CSC=C[O]; 42.9
- C-S: C=CC(OC)OC=C[S] + [CH3]; 61.8
- C-O: C=C[CH]OC=CSC + C[O]; 75.1
- C-H: C=C[C](OC)OC=CSC + [H]; 85.2
- C-O: C=CC([O])OC=CSC + [CH3]; 85.6
- C-S: [CH]=COC(C=C)OC + C[S]; 87.2
- C-H: [CH2]SC=COC(C=C)OC + [H]; 93.2
- C-H: [CH2]OC(C=C)OC=CSC + [H]; 99.3
- C-O: C=CC([O])OC + [CH]=CSC; 99.5
- C-C: [CH]=C + CO[CH]OC=CSC; 99.6
- C-H: C=CC(OC)OC=[C]SC + [H]; 102.6
- C-H: C=CC(OC)O[C]=CSC + [H]; 109.0
- C-H: C=[C]C(OC)OC=CSC + [H]; 111.0
- C-H: [CH]=CC(OC)OC=CSC + [H]; 112.6

## O=[N+]([O-])c1c[nH]c2cc(S)ccc12

- S-H: O=[N+]([O-])c1c[nH]c2cc([S])ccc12 + [H]; 79.3
- C-N: O=[N+][O-] + Sc1ccc2[c]c[nH]c2c1; 81.0
- C-S: O=[N+]([O-])c1c[nH]c2c[c]ccc12 + [SH]; 87.8
- N-H: O=[N+]([O-])C1=C[N]c2cc(S)ccc21 + [H]; 92.4
- C-H: O=[N+]([O-])c1c[nH]c2cc(S)[c]cc12 + [H]; 113.3
- C-H: O=[N+]([O-])c1c[nH]c2[c]c(S)ccc12 + [H]; 114.8
- C-H: O=[N+]([O-])c1c[nH]c2cc(S)c[c]c12 + [H]; 115.1
- C-H: O=[N+]([O-])c1[c][nH]c2cc(S)ccc12 + [H]; 122.1